Interaction energies (computed, gas phase, molecules kept rigid in the shapes that they have in contact, zero with the same shapes far apart, ±0.1 kcal/mol)

**CC(=S)C(C)C and CBr (bromomethane), C···Br**

| distance (Å) | energy (kcal/mol) |
| --- | --- |
| 3.49 | -2.2 |
| 3.69 | -3.3 |
| 3.89 | -3.6 |
| 4.09 | -3.4 |
| 4.29 | -3.1 |
| 4.59 | -2.5 |
| 4.89 | -1.9 |
| 5.39 | -1.2 |
| 5.89 | -0.8 |
| 6.89 | -0.4 |
| 7.89 | -0.2 |
| 9.89 | -0.1 |

**CC(=O)OCN and CN(C)C (trimethylamine), H···N**

| distance (Å) | energy (kcal/mol) |
| --- | --- |
| 1.98 | -2.0 |
| 2.18 | -4.2 |
| 2.38 | -4.7 |
| 2.58 | -4.4 |
| 2.78 | -3.8 |
| 3.08 | -2.9 |
| 3.38 | -2.1 |
| 3.88 | -1.2 |
| 4.38 | -0.7 |
| 5.38 | -0.2 |
| 6.38 | -0.1 |
| 8.38 | 0.0 |